**Conformers (calculated, isolated molecules, atoms numbered as in the SMILES, hydrogens last, ±0.004 eV)**

CC(=O)N[C@]12CCCN[C@]1(S)CN(C=O)CC2:

conformer	shape	relative energy (eV)
1	C1-C2-N4-C5 170°; C2-N4-C5-C6 -63°; N9-C10-S11-H29 -109°; C12-N13-C14-O15 -3°; N4 on C5 axial; C17 on C5 equatorial; S11 on C10 axial; C12 on C10 equatorial	0.000
2	C1-C2-N4-C5 173°; C2-N4-C5-C6 -64°; N9-C10-S11-H29 -108°; C12-N13-C14-O15 -3°; N4 on C5 axial; C17 on C5 equatorial; S11 on C10 axial; C12 on C10 equatorial	0.004
3	C1-C2-N4-C5 173°; C2-N4-C5-C6 -65°; N9-C10-S11-H29 -158°; C12-N13-C14-O15 179°; N4 on C5 axial; C17 on C5 equatorial; S11 on C10 axial; C12 on C10 equatorial	0.073
4	C1-C2-N4-C5 169°; C2-N4-C5-C6 -63°; N9-C10-S11-H29 -59°; C12-N13-C14-O15 172°; N4 on C5 axial; C17 on C5 equatorial; S11 on C10 axial; C12 on C10 equatorial	0.129

CC(=O)N[C@]12CCCN[C@H]1CCN2:

conformer	shape	relative energy (eV)
1	C1-C2-N4-C5 177°; C2-N4-C5-C6 -73°; N4 on C5 equatorial; N13 on C5 axial; C11 on C10 equatorial; hydrogen bond N13-H···O3 2.21 Å	0.000
2	C1-C2-N4-C5 -178°; C2-N4-C5-C6 -75°; N4 on C5 equatorial; N13 on C5 axial; C11 on C10 equatorial; hydrogen bond N13-H···O3 2.20 Å	0.001
3	C1-C2-N4-C5 178°; C2-N4-C5-C6 64°; N4 on C5 equatorial; N13 on C5 axial; C11 on C10 equatorial	0.111
4	C1-C2-N4-C5 177°; C2-N4-C5-C6 -175°; N4 on C5 axial; N13 on C5 equatorial; C11 on C10 axial; hydrogen bond N13-H···O3 2.21 Å	0.140
5	C1-C2-N4-C5 174°; C2-N4-C5-C6 -72°; hydrogen bond N13-H···O3 2.16 Å	0.184

CC(=O)N[C@]12CCCN[C@@H]1CCN2:

conformer	shape	relative energy (eV)
1	C1-C2-N4-C5 175°; C2-N4-C5-C6 -76°; N4 on C5 axial; N13 on C5 equatorial; C11 on C10 equatorial; hydrogen bond N13-H···O3 2.22 Å	0.000
2	C1-C2-N4-C5 177°; C2-N4-C5-C6 -74°; N4 on C5 axial; N13 on C5 equatorial; C11 on C10 equatorial; hydrogen bond N13-H···O3 2.24 Å	0.190
3	C1-C2-N4-C5 177°; C2-N4-C5-C6 -58°; N4 on C5 axial; N13 on C5 equatorial; C11 on C10 equatorial	0.258
4	C1-C2-N4-C5 177°; C2-N4-C5-C6 -72°; hydrogen bond N13-H···O3 2.27 Å	0.296